# Reaction enthalpies from bond strengths (calculated, gas phase, 298.15 K, bond dissociation enthalpies in kcal/mol, machine-learned potential, ±0.5 kcal/mol)

C#CC(F)COC + hydrogen ([H][H]) → C#CCCOC + hydrogen fluoride (F): ΔH -22.9 kcal/mol
  broken: C-F in C#CC(F)COC 99.7, H-H in hydrogen ([H][H]) 104.1
  formed: C-H in C#CCCOC 90.4, F-H in hydrogen fluoride (F) 136.3

C#CC(F)Cc1ccc(Cl)cc1 + hydrogen ([H][H]) → hydrogen fluoride (F) + C#CCCc1ccc(Cl)cc1: ΔH -21.4 kcal/mol
  broken: F-C in C#CC(F)Cc1ccc(Cl)cc1 100.2, H-H in hydrogen ([H][H]) 104.1
  formed: F-H in hydrogen fluoride (F) 136.3, C-H in C#CCCc1ccc(Cl)cc1 89.4